Bonds broken and formed (calculated, gas phase, 298.15 K, bond dissociation enthalpies in kJ/mol, from a machine-learned potential, ±3 kJ/mol):

C=Cc1cccc(C(=O)NCOC(C)=O)c1 + ClCl (chlorine) -> C=Cc1cccc(C(=O)NCOC(C)=O)c1Cl + Cl (hydrogen chloride)
Broken: C-H in C=Cc1cccc(C(=O)NCOC(C)=O)c1 462, Cl-Cl in ClCl (chlorine) 242
Formed: C-Cl in C=Cc1cccc(C(=O)NCOC(C)=O)c1Cl 381, H-Cl in Cl (hydrogen chloride) 431
ΔH = 704 - 812 = -108 kJ/mol

C=Cc1cccc(C(=O)NC[N+](=O)[O-])c1 + C (methane) -> CNC[N+](=O)[O-] + C=Cc1cccc(C=O)c1
Broken: N-C in C=Cc1cccc(C(=O)NC[N+](=O)[O-])c1 400, C-H in C (methane) 438
Formed: N-C in CNC[N+](=O)[O-] 356, C-H in C=Cc1cccc(C=O)c1 381
ΔH = 838 - 737 = 101 kJ/mol

C=Cc1cccc(C(=O)NCc2ccccc2)c1 + [H][H] (hydrogen) -> C=Cc1cccc(C(N)=O)c1 + Cc1ccccc1 (toluene)
Broken: N-C in C=Cc1cccc(C(=O)NCc2ccccc2)c1 344, H-H in [H][H] (hydrogen) 435
Formed: N-H in C=Cc1cccc(C(N)=O)c1 462, C-H in Cc1ccccc1 (toluene) 375
ΔH = 779 - 837 = -58 kJ/mol

CC(=O)CNC(=O)c1cccc(C(=O)O)c1 + O (water) -> CC(=O)CNO + O=Cc1cccc(C(=O)O)c1
Broken: N-C in CC(=O)CNC(=O)c1cccc(C(=O)O)c1 411, O-H in O (water) 496
Formed: N-O in CC(=O)CNO 261, C-H in O=Cc1cccc(C(=O)O)c1 382
ΔH = 907 - 643 = 264 kJ/mol

CC(=O)CNC(=O)c1cccc(C(N)=O)c1 + C (methane) -> CCNC(=O)c1cccc(C(N)=O)c1 + CC=O (acetaldehyde)
Broken: C-C in CC(=O)CNC(=O)c1cccc(C(N)=O)c1 328, C-H in C (methane) 438
Formed: C-C in CCNC(=O)c1cccc(C(N)=O)c1 348, C-H in CC=O (acetaldehyde) 373
ΔH = 766 - 721 = 45 kJ/mol

CC(=O)CNC(=O)c1cccc(C2CC2)c1 + ClCl (chlorine) -> CC(=O)Cl (acetyl chloride) + O=C(NCCl)c1cccc(C2CC2)c1
Broken: C-C in CC(=O)CNC(=O)c1cccc(C2CC2)c1 322, Cl-Cl in ClCl (chlorine) 242
Formed: C-Cl in CC(=O)Cl (acetyl chloride) 352, C-Cl in O=C(NCCl)c1cccc(C2CC2)c1 325
ΔH = 564 - 677 = -113 kJ/mol